Calculated isomers of C8H16N2O (gas phase, 298.15 K, from a machine-learned potential, ±0.9 kJ/mol)

isomer                          ΔH relative to the lowest isomer listed (kJ/mol)
ON[C@@H]1CC[C@H]2CCNC[C@H]21    0
ON[C@@H]1CC[C@@H]2CCNC[C@H]21   1
ON[C@@H]1CC[C@@H]2CCNC[C@@H]21  3
ON[C@@H]1CC[C@H]2CCNC[C@@H]21   4